Deprotonation enthalpies, computed (isolated molecules, 298.15 K, ±0.02 eV)

O=C(O)c1cc(Cl)cc(Cl)n1

ion formed	atom	deprotonation enthalpy (eV)
O=C([O-])c1cc(Cl)cc(Cl)n1	O	14.511

O=C(O)c1cc([N+](=O)[O-])cc(S)n1

ion formed	atom	deprotonation enthalpy (eV)
O=C(O)c1cc([N+](=O)[O-])cc([S-])n1	S	13.589
O=C([O-])c1cc([N+](=O)[O-])cc(S)n1	O	14.327

O=Cc1cc(CO)nc(Cc2ccccc2)c1

ion formed	atom	deprotonation enthalpy (eV)
O=Cc1cc(C[O-])nc(Cc2ccccc2)c1	O	15.681

O=Cc1cc(O)nc([N+](=O)[O-])c1

ion formed	atom	deprotonation enthalpy (eV)
O=Cc1cc([O-])nc([N+](=O)[O-])c1	O	14.056

OCc1cc(Cl)cc(C2CC2)n1

ion formed	atom	deprotonation enthalpy (eV)
[O-]Cc1cc(Cl)cc(C2CC2)n1	O	16.007

Oc1cc(Br)cc(C(F)(F)F)n1

ion formed	atom	deprotonation enthalpy (eV)
[O-]c1cc(Br)cc(C(F)(F)F)n1	O	14.276

Oc1cc(O)nc(O)c1

ion formed	atom	deprotonation enthalpy (eV)
[O-]c1cc(O)nc(O)c1	O	14.655
[O-]c1cc(O)cc(O)n1	O	14.855